Computed electron affinities of radicals (gas phase, 298.15 K, from a machine-learned potential, ±1.9 kJ/mol):

| radical | anion | electron affinity (kJ/mol) |
| --- | --- | --- |
| CS(=O)[C]1C2CC12 | CS(=O)[C-]1C2CC12 | 147 |
| [CH2]S(=O)C1C2CC21 | [CH2-]S(=O)C1C2CC21 | 172 |
| CSNC(=O)[N]N(C)C | CSNC(=O)[N-]N(C)C | 178 |
| CS[N]C(=O)NN(C)C | CS[N-]C(=O)NN(C)C | 209 |
| CS(=O)(=O)[CH]N=C=N | CS(=O)(=O)[CH-]N=C=N | 210 |
| CC1(C[O])COCSC1 | CC1(C[O-])COCSC1 | 221 |
| [O]C([SiH3])CC=O | O=CCC([O-])[SiH3] | 224 |
| O=C[CH]C(O)[SiH3] | O=C[CH-]C(O)[SiH3] | 231 |
| [C]#COC | [C-]#COC | 244 |
| [CH2]S(=O)(=O)CN=C=N | [CH2-]S(=O)(=O)CN=C=N | 249 |